**Conformers, computed (gas phase, atoms numbered as in the SMILES, hydrogens last, ±0.004 eV)**

C=CC/C=C\OCC(=C)COC:

conformer: shape, relative energy (eV)
1: C1-C2-C3-C4 -116°; C2-C3-C4-C5 -117°; C4-C5-O6-C7 162°; C5-O6-C7-C8 -96°; O6-C7-C8-C9 -125°, 0.000
2: C1-C2-C3-C4 -119°; C2-C3-C4-C5 -118°; C4-C5-O6-C7 155°; C5-O6-C7-C8 -67°; O6-C7-C8-C9 130°, 0.008
3: C1-C2-C3-C4 7°; C2-C3-C4-C5 -92°; C4-C5-O6-C7 -180°; C5-O6-C7-C8 -148°; O6-C7-C8-C9 -126°, 0.015
4: C1-C2-C3-C4 119°; C2-C3-C4-C5 -111°; C4-C5-O6-C7 162°; C5-O6-C7-C8 -82°; O6-C7-C8-C9 0°, 0.024
5: C1-C2-C3-C4 -9°; C2-C3-C4-C5 117°; C4-C5-O6-C7 179°; C5-O6-C7-C8 176°; O6-C7-C8-C9 128°, 0.051

COc1ccc(-c2ccc([S@](C)=O)cc2)cc1:

1: C1-O2-C3-C4 -179°; C5-C6-C7-C8 -142°; C9-C10-S11-C12 104°, 0.000
2: C1-O2-C3-C4 179°; C5-C6-C7-C8 37°; C9-C10-S11-C12 106°, 0.002
3: C1-O2-C3-C4 -179°; C5-C6-C7-C8 -38°; C9-C10-S11-C12 -82°, 0.003
4: C1-O2-C3-C4 0°; C5-C6-C7-C8 -92°; C9-C10-S11-C12 101°, 0.107

Nc1ccc(NC(=O)NC(=O)O)cc1:

1: H15-N1-C2-C3 -28°; C4-C5-N6-C7 179°; C5-N6-C7-O8 0°; N6-C7-N9-C10 1°; C7-N9-C10-O11 -1°; hydrogen bond N6-H···O11 1.89 Å, 0.000
2: H15-N1-C2-C3 25°; C4-C5-N6-C7 74°; C5-N6-C7-O8 180°; N6-C7-N9-C10 -179°; C7-N9-C10-O11 180°; hydrogen bond O12-H···O8 1.66 Å, 0.058
3: H15-N1-C2-C3 155°; C4-C5-N6-C7 -9°; C5-N6-C7-O8 1°; N6-C7-N9-C10 -179°; C7-N9-C10-O11 179°; hydrogen bond O12-H···O8 1.68 Å, 0.147
4: H15-N1-C2-C3 156°; C4-C5-N6-C7 -178°; C5-N6-C7-O8 0°; N6-C7-N9-C10 -1°; C7-N9-C10-O11 180°, 0.209
5: H15-N1-C2-C3 27°; C4-C5-N6-C7 -179°; C5-N6-C7-O8 0°; N6-C7-N9-C10 -1°; C7-N9-C10-O11 0°; hydrogen bond N6-H···O11 1.87 Å, 0.294

C1CC[C@H]2NC[C@H]3NCC[C@H]3[C@H]2C1:

1: N5 on C4 axial; C11 on C12 equatorial; C3 on C4 equatorial; N8 on C7 axial; C10 on C11 equatorial; C13 on C12 axial, 0.000
2: N5 on C4 axial; C11 on C12 equatorial; C3 on C4 equatorial; N8 on C7 axial; C10 on C11 equatorial; C13 on C12 axial, 0.062
3: differs in other angles, 0.239
4: differs in other angles, 0.240

C1CC[C@H]2NC[C@H]3NCC[C@@H]3[C@H]2C1:

1: N5 on C4 equatorial; C11 on C12 axial; C3 on C4 axial; N8 on C7 equatorial; C10 on C11 equatorial; C13 on C12 equatorial, 0.000
2: N5 on C4 equatorial; C11 on C12 axial; C3 on C4 axial; N8 on C7 equatorial; C10 on C11 equatorial; C13 on C12 equatorial, 0.017
3: differs in other angles, 0.221
4: differs in other angles, 0.291
5: differs in other angles, 0.306

C1CC[C@H]2NC[C@H]3NCC[C@@H]3[C@@H]2C1:

1: differs in other angles, 0.000
2: differs in other angles, 0.208